# Geometry (computed, gas phase, Å, at the energy minimum)

## C=Cc1ccc(Cl)cn1, C7H6ClN

Rotational constants (GHz): 5.022, 0.724, 0.633

15
C7H6ClN
C 0.8343 1.8790 2.0143
C -0.1165 1.0130 1.6570
C -0.0843 0.2210 0.4209
C -1.1237 -0.6654 0.1334
C -1.0885 -1.4098 -1.0361
C -0.0036 -1.2345 -1.8779
Cl 0.1238 -2.1199 -3.3532
C 0.9963 -0.3316 -1.5251
N 0.9616 0.3802 -0.4058
H 1.6972 2.0378 1.3845
H 0.7585 2.4324 2.9381
H -0.9776 0.8580 2.2951
H -1.9500 -0.7673 0.8224
H -1.8752 -2.1045 -1.2903
H 1.8477 -0.1884 -2.1775

## C=Cc1ccc(N(C)C)nc1, C9H12N2

Rotational constants (GHz): 3.345, 0.597, 0.511

23
C9H12N2
C 3.7311 -1.1830 1.8607
C 2.4819 -0.8258 2.1775
C 1.4256 -0.4314 1.2471
C 1.5456 -0.4749 -0.1483
C 0.4960 -0.0869 -0.9492
C -0.6974 0.3652 -0.3406
N -1.7609 0.8129 -1.0861
C -3.0464 0.9525 -0.4277
C -1.7903 0.5232 -2.5023
N -0.8367 0.3874 0.9893
C 0.1995 0.0045 1.7363
H 4.4359 -1.4616 2.6292
H 4.0846 -1.2032 0.8391
H 2.1973 -0.8168 3.2241
H 2.4587 -0.8273 -0.6087
H 0.5916 -0.1393 -2.0217
H -2.9209 1.4743 0.5136
H -3.5094 -0.0176 -0.2188
H -3.7034 1.5262 -1.0770
H -0.9215 0.9463 -3.0028
H -2.6755 0.9852 -2.9303
H -1.8239 -0.5520 -2.7121
H 0.0383 0.0421 2.8084

## C=Cc1ccc(OC(C)=O)cn1, C9H9NO2

Rotational constants (GHz): 3.394, 0.446, 0.415

21
C9H9NO2
C -1.2442 -4.1759 -0.5337
C -0.3437 -3.3197 -1.0216
C -0.1391 -1.9582 -0.5088
C 0.8051 -1.1227 -1.1092
C 0.9922 0.1650 -0.6305
C 0.2132 0.5639 0.4403
O 0.3509 1.7994 1.0556
C 0.2303 2.9181 0.2799
C 0.4227 4.1428 1.1191
O 0.0119 2.8904 -0.8970
C -0.7038 -0.3221 0.9900
N -0.8809 -1.5568 0.5346
H -1.8812 -3.8914 0.2909
H -1.3514 -5.1642 -0.9547
H 0.2893 -3.6122 -1.8503
H 1.3853 -1.4838 -1.9467
H 1.7099 0.8359 -1.0765
H -0.2076 4.0939 2.0032
H 0.1885 5.0212 0.5293
H 1.4582 4.1864 1.4521
H -1.3056 -0.0100 1.8341

## C=Cc1ccc([N+](=O)[O-])nc1, C7H6N2O2

Rotational constants (GHz): 3.776, 0.607, 0.523

17
C7H6N2O2
C 0.3518 -1.7886 -2.6532
C 0.0814 -0.5434 -2.2528
C 0.0042 -0.0852 -0.8627
C 0.2061 -0.9142 0.2442
C 0.1113 -0.3885 1.5206
C -0.1857 0.9631 1.6194
N -0.2963 1.5672 2.9736
O -0.5541 2.7498 3.0544
O -0.1152 0.8093 3.9196
N -0.3836 1.7834 0.6140
C -0.2881 1.2575 -0.6064
H 0.3869 -2.0327 -3.7038
H 0.5438 -2.5925 -1.9566
H -0.1020 0.2187 -3.0010
H 0.4352 -1.9619 0.1139
H 0.2572 -0.9825 2.4073
H -0.4529 1.9404 -1.4305

## CC(=O)Nc1ccc(-c2ccccc2)nc1, C13H12N2O

Rotational constants (GHz): 2.251, 0.208, 0.192

28
C13H12N2O
C 4.7315 -1.4646 -2.6709
C 3.5901 -1.5771 -1.6899
O 3.5401 -2.4503 -0.8474
N 2.6427 -0.5939 -1.8193
C 1.5071 -0.3798 -1.0267
C 1.1193 -1.1851 0.0413
C -0.0305 -0.8356 0.7337
C -0.7662 0.2916 0.3665
C -1.9929 0.7004 1.0861
C -2.2178 0.3261 2.4128
C -3.3760 0.7187 3.0724
C -4.3267 1.4912 2.4153
C -4.1078 1.8732 1.0954
C -2.9496 1.4846 0.4365
N -0.3958 1.0511 -0.6762
C 0.7022 0.7181 -1.3387
H 4.4409 -0.9842 -3.6031
H 5.1107 -2.4605 -2.8745
H 5.5290 -0.8802 -2.2133
H 2.7884 0.0743 -2.5557
H 1.6973 -2.0532 0.3074
H -0.3633 -1.4587 1.5503
H -1.4764 -0.2522 2.9463
H -3.5302 0.4289 4.1023
H -5.2269 1.7980 2.9286
H -4.8415 2.4756 0.5785
H -2.7686 1.7831 -0.5853
H 0.9709 1.3604 -2.1724

## CC(=O)Nc1ccc(C(C)(C)C)nc1, C11H16N2O

Rotational constants (GHz): 2.076, 0.302, 0.280

30
C11H16N2O
C 4.8661 -0.5650 2.4039
C 3.8240 0.0366 1.4916
O 4.0273 1.0447 0.8446
N 2.6325 -0.6405 1.4852
C 1.4566 -0.3139 0.7934
C 1.3148 0.7679 -0.0677
C 0.0832 0.9521 -0.6874
C -0.9713 0.0762 -0.4480
C -2.3427 0.2060 -1.0922
C -2.4245 1.4036 -2.0329
C -2.6323 -1.0735 -1.8821
C -3.3899 0.3648 0.0135
N -0.8238 -0.9632 0.3894
C 0.3472 -1.1419 0.9815
H 4.7983 -1.6502 2.4537
H 4.7338 -0.1634 3.4080
H 5.8469 -0.2745 2.0434
H 2.5813 -1.4616 2.0623
H 2.1403 1.4361 -0.2433
H -0.0402 1.7875 -1.3591
H -3.4214 1.4497 -2.4713
H -1.7059 1.3246 -2.8495
H -2.2493 2.3426 -1.5063
H -1.9085 -1.2031 -2.6879
H -3.6292 -1.0229 -2.3221
H -2.5798 -1.9420 -1.2290
H -3.3500 -0.4790 0.6993
H -3.2173 1.2798 0.5817
H -4.3879 0.4170 -0.4237
H 0.4220 -1.9945 1.6510